**Isomers of C11H16N2O, computed (isolated molecules, 298.15 K, ±1 kJ/mol)**

{"isomer": "CO/C=C\\N(C)Cc1ccc(N)cc1", "delta_h_relative_to_the_lowest_isomer_listed_kj_per_mol": 6}
{"isomer": "CO/C=C/N(C)Cc1ccc(N)cc1", "delta_h_relative_to_the_lowest_isomer_listed_kj_per_mol": 0}